A distorted molecule: calculated positions (Å) and forces (kJ/mol/Å, ±0.9); atoms in the order of the SMILES, hydrogens last

C=CC[C@@H](N)COc1ccccc1:

Energy above the relaxed shape: 150.1 kJ/mol

atom x y z Fx Fy Fz
C1 0.761 -1.705 -3.553 79.6 -242.5 -78.7
C2 0.079 -0.594 -3.480 -113.5 141.6 128.9
C3 -1.259 -0.409 -2.738 -20.8 -295.9 -240.1
C4 -1.187 0.468 -1.542 -147.2 221.7 -85.4
N5 -2.624 0.619 -1.092 88.0 257.3 62.6
C6 -0.423 -0.130 -0.421 79.6 -19.1 49.7
O7 -0.366 0.865 0.613 -175.2 -17.8 -186.3
C8 0.251 0.570 1.726 313.6 -219.5 36.8
C9 1.086 -0.579 1.916 -163.4 -145.6 -230.5
C10 1.764 -0.802 3.115 -42.6 -168.9 -169.2
C11 1.710 0.150 4.064 6.8 221.5 280.5
C12 0.969 1.406 3.878 230.5 -326.9 -16.1
C13 0.349 1.563 2.644 -67.6 207.5 305.9
H14 0.312 -2.661 -3.238 25.4 51.6 9.8
H15 1.724 -1.825 -4.088 -66.1 40.5 46.2
H16 0.532 0.316 -3.820 13.4 41.6 -30.4
H17 -1.660 -1.473 -2.474 68.9 170.4 -11.2
H18 -2.003 -0.083 -3.541 72.9 16.6 126.7
H19 -0.704 1.507 -1.903 -81.0 -198.5 105.8
H20 -2.555 1.328 -0.294 -28.3 -135.5 -99.7
H21 -3.082 1.210 -1.815 23.9 -74.8 46.4
H22 0.603 -0.268 -0.755 15.8 -40.7 -3.8
H23 -0.851 -1.117 -0.074 23.0 112.8 -24.5
H24 1.048 -1.435 1.094 22.1 191.0 188.1
H25 2.210 -1.817 3.222 -2.5 116.0 22.0
H26 2.258 -0.050 5.030 -75.6 47.0 -103.2
H27 1.094 2.099 4.704 -55.2 31.2 -54.1
H28 -0.204 2.484 2.587 -24.3 17.2 -76.2